**Proton affinities, calculated (gas phase, 298.15 K, ±0.5 kcal/mol)**

N#CCCCCCCN

ion formed: atom, proton affinity (kcal/mol)
N#CCCCCCC[NH3+]: N, 233.5
[NH+]#CCCCCCCN: N, 195.9

NC(=O)CCCCCF

NC(=[OH+])CCCCCF: O, 218.1